Geometry, computed (gas phase, Å, at the energy minimum):

25
C8H15NO
H -1.3536 3.2515 -0.1839
C 2.0332 -0.0037 -0.1694
H -0.2925 -0.8304 -1.3774
H -1.8264 0.7550 -0.2427
C 0.1170 1.6820 -0.2684
H -2.3462 -1.5916 -0.1605
C -0.3556 3.0443 0.2013
C -0.8310 0.5538 0.1601
C 1.0486 -1.0904 0.2690
H -1.5381 -3.9337 -0.0146
H 3.0197 -0.1419 0.2676
C 1.5192 1.3620 0.2192
N -0.9495 -3.2049 -0.3932
H 0.3186 3.8309 -0.1295
C -0.3485 -0.8239 -0.2801
H -1.3384 -1.9720 1.2313
C -1.3381 -1.9010 0.1410
O 2.1646 2.1328 0.8963
H 1.3952 -2.0712 -0.0503
H -0.9234 0.5694 1.2521
H 2.1309 -0.0310 -1.2590
H 0.9956 -1.1094 1.3624
H -0.3898 3.0805 1.2894
H 0.1685 1.6642 -1.3640
H -1.0799 -3.2210 -1.3965

Structure: C[C@@H]1C[C@H](CN)CCC1=O

33
C14H18O
H 0.1628 1.4982 -0.3085
C -1.7720 -2.4146 -2.5213
C -0.5689 -1.9702 -1.9806
H -0.8999 0.2458 4.2670
C -0.2281 -0.6192 -2.0059
H -0.7316 1.4062 2.0534
C -0.0789 0.5571 2.2901
C -0.7298 -0.3120 3.3490
H 1.7069 -0.9755 -1.1779
H 0.8081 -1.0695 1.1919
H -0.7829 -0.6001 0.6156
H 1.5790 0.5155 -2.0974
O 1.6859 0.9481 3.8680
H -2.0173 -3.4670 -2.4953
H 2.6125 1.8567 -0.3159
H -3.5903 -1.8502 -3.5140
C -2.3257 -0.1561 -3.1278
C 0.1666 -0.2054 0.9811
H 2.9036 2.3228 2.1614
C -1.1217 0.2811 -2.5894
C 1.2330 1.1539 2.7628
H -0.0878 -1.1571 3.5943
C 2.1491 1.2147 0.4354
C 0.8303 0.6557 -0.0883
C -2.6553 -1.5078 -3.0942
H 0.1158 -2.6808 -1.5351
H 1.3450 2.8808 1.5356
H -1.6834 -0.6945 2.9870
C 1.9566 1.9963 1.7374
H 2.8394 0.3842 0.6127
C 1.0514 -0.1262 -1.3871
H -0.8686 1.3337 -2.6261
H -3.0040 0.5552 -3.5780

Structure: C[C@@H]1C[C@H](Cc2ccccc2)CCC1=O

20
C7H11ClO
H -0.8227 -1.9372 -0.9932
H 0.8999 -1.7640 0.9404
H -0.4830 -1.1129 -2.5204
C 0.7061 0.3788 0.8968
C 1.3319 -0.9146 0.4108
C -0.9998 0.1763 -0.9081
H 1.6723 -0.2697 -1.5938
H -1.2902 1.8638 2.1018
Cl 3.0758 -0.9378 0.8261
C -0.7954 0.4283 0.5763
O -1.6352 0.9254 -1.6158
H 0.8561 0.4885 1.9706
H 1.6183 -2.0178 -1.4143
H -1.2717 -0.4148 1.0920
C -1.4293 1.7296 1.0297
C 1.1577 -1.0878 -1.0857
H -2.4937 1.7438 0.8083
H -0.9753 2.5734 0.5123
C -0.3314 -1.0701 -1.4446
H 1.2097 1.2186 0.4108

Structure: C[C@@H]1C[C@H](Cl)CCC1=O

28
C9H17NO
C -0.2796 -0.7109 0.1899
O -2.0575 -0.3104 -2.7581
C -1.0275 -0.2162 -2.1270
C -1.4836 -2.4948 -1.1544
H -0.6329 1.7523 -2.8243
H 0.4360 -1.6325 -1.5997
C 2.0072 0.1645 2.1259
H 0.3649 1.9367 3.1518
H -0.7292 2.0355 1.7775
H 0.7844 2.4102 -0.8106
H -1.6406 -2.9113 -2.1467
H -0.5730 0.5145 2.6784
C 0.0981 1.5649 -0.7735
C -0.5339 -1.3127 -1.1991
H -0.8460 1.9282 -0.3608
N 1.0814 1.0337 1.4244
H -1.2377 -0.3931 0.6122
H 0.1154 -1.4904 0.8442
H 2.8580 -0.0614 1.4848
C -0.0255 1.3880 2.2957
H -2.4557 -2.1872 -0.7715
C 0.6789 0.4833 0.1298
H 0.8004 0.7337 -2.6310
H 2.3753 0.6778 3.0133
H -1.0855 -3.2736 -0.5047
H 1.5558 -0.7840 2.4528
C -0.1555 1.0174 -2.1803
H 1.6078 0.1379 -0.3389

Structure: C[C@@H]1C[C@H](N(C)C)CCC1=O